Acidities (calculated, isolated molecules, 298.15 K, ±0.5 kcal/mol):

**CCNc1cccc([N+](=O)[O-])c1**

ion formed	atom	deprotonation enthalpy (kcal/mol)
CC[N-]c1cccc([N+](=O)[O-])c1	N	351.3

**Cc1ccc(C2NC(=O)C2C(C)(C)C)cc1**

ion formed	atom	deprotonation enthalpy (kcal/mol)
Cc1ccc(C2[N-]C(=O)C2C(C)(C)C)cc1	N	352.7
Cc1ccc(C2NC(=O)[C-]2C(C)(C)C)cc1	C	370.0

**CSCC(N)(O)CO**

ion formed	atom	deprotonation enthalpy (kcal/mol)
CSCC(N)([O-])CO	O	357.2
CSCC(N)(O)C[O-]	O	358.6
CSCC([NH-])(O)CO	N	372.8